## Enthalpies of isomers of C6H12ClNS (calculated, isolated molecules, 298.15 K, ±0.008 eV)

isomer                    ΔH relative to the lowest isomer listed (eV)
CS[C@@H]1CCC[C@@H](Cl)N1  0.000
CS[C@@H]1CCC[C@H](Cl)N1   0.182